Relaxed molecules: computed positions (Å); atoms in the order of the SMILES, hydrogens last

# C=C[C@H](S)N/C=C\C(C)=O

atom	x (Å)	y (Å)	z (Å)
C1	-0.64	-2.87	-1.12
C2	0.44	-2.95	-0.35
C3	1.09	-1.78	0.33
S4	1.22	-2.23	2.11
N5	0.41	-0.55	0.11
C6	1.05	0.62	-0.07
C7	0.44	1.84	-0.14
C8	-0.99	1.99	0.00
C9	-1.56	3.38	-0.06
O10	-1.74	1.02	0.18
H11	-1.13	-1.93	-1.32
H12	-1.06	-3.76	-1.56
H13	0.91	-3.91	-0.16
H14	2.11	-1.67	-0.04
H15	1.95	-1.17	2.46
H16	-0.59	-0.47	0.30
H17	2.12	0.54	-0.19
H18	1.05	2.71	-0.31
H19	-2.62	3.34	-0.28
H20	-1.04	3.99	-0.79
H21	-1.43	3.86	0.92

Bonds of each atom but hydrogen, with their lengths:
C1: C2 1.33, H11 1.08, H12 1.08
C2: C1 1.33, C3 1.50, H13 1.09
C3: C2 1.50, S4 1.84, N5 1.42, H14 1.09
S4: C3 1.84, H15 1.33
N5: C3 1.42, C6 1.35, H16 1.02
C6: N5 1.35, C7 1.37, H17 1.08
C7: C6 1.37, C8 1.44, H18 1.08
C8: C7 1.44, C9 1.50, O10 1.24
C9: C8 1.50, H19 1.08, H20 1.08, H21 1.10
O10: C8 1.24

C3 [C@H]: H14, S4, N5 anticlockwise seen from C2
C6=C7 Z: N5 and C8 on the same side

# NC(=O)[C@H]1C(=O)OC[C@@H]1O

atom	x (Å)	y (Å)	z (Å)
N1	0.64	-2.43	-0.60
C2	0.71	-1.13	-0.92
O3	1.48	-0.66	-1.74
C4	-0.29	-0.22	-0.24
C5	-0.80	-0.58	1.13
O6	-1.01	-1.68	1.58
O7	-1.02	0.54	1.83
C8	-0.69	1.70	1.04
C9	0.27	1.18	-0.03
O10	0.25	2.00	-1.16
H11	1.30	-3.07	-1.02
H12	0.06	-2.73	0.17
H13	-1.16	-0.14	-0.90
H14	-0.26	2.44	1.70
H15	-1.59	2.09	0.57
H16	1.28	1.10	0.39
H17	0.82	1.57	-1.80

Bonds of each atom but hydrogen, with their lengths:
N1: C2 1.34, H11 1.01, H12 1.01
C2: N1 1.34, O3 1.22, C4 1.51
O3: C2 1.22
C4: C2 1.51, C5 1.51, C9 1.52, H13 1.09
C5: C4 1.51, O6 1.21, O7 1.34
O6: C5 1.21
O7: C5 1.34, C8 1.44
C8: O7 1.44, C9 1.53, H14 1.08, H15 1.09
C9: C4 1.52, C8 1.53, O10 1.40, H16 1.10
O10: C9 1.40, H17 0.96